**Reaction thermochemistry, computed (gas phase, 298.15 K, ±3 kJ/mol)**

reaction: type | reaction enthalpy (kJ/mol)
O=[N+]([O-])C1CCCCO1 + 3 hydrogen, [H][H] -> NC1CCCCO1 + 2 water, O: reduction of the nitro group with hydrogen | -455
O=[N+]([O-])C1CCCCO1 + chlorine, ClCl -> O=[N+]([O-])C1(Cl)CCCCO1 + hydrogen chloride, Cl: chlorination of a saturated carbon | -112